**Calculated isomers of C11H16O2 (isolated molecules, 298.15 K, machine-learned potential, ±2 kJ/mol)**

isomer,ΔH relative to the lowest isomer listed (kJ/mol)
CC(C)c1cc(C=O)oc1C(C)C,0.0
COCC[C@@H](O)c1ccc(C)cc1,0.5
O=C(O)CC1=CCC[C@@H]1C1CCC1,7.7
OCCCCCOc1ccccc1,10.3
CC(C)/C=C/C=C/C=C/CC(=O)O,17.8
CC(=O)OC1=CCC[C@@H]1C1CCC1,47.2
COCCCc1ccc(OC)cc1,47.8
C#CC[C@@H](O)/C=C/C(=O)C(C)(C)C,170.3